Computed reaction enthalpies from bond strengths (isolated molecules, 298.15 K, bond dissociation enthalpies in kJ/mol, from a machine-learned potential, ±2 kJ/mol)

C=C(C)C[SiH3] + [H][H] → C[SiH3] + C=CC; broken C-C in C=C(C)C[SiH3] 403.9, H-H in [H][H] 435.4; formed C-H in C[SiH3] 424.6, C-H in C=CC 450.4; ΔH 839.3 - 875.0 = -35.7 kJ/mol

CCC1CC(C(F)(F)F)C(=O)O1 + OO → CC(O)C1CC(C(F)(F)F)C(=O)O1 + O; broken C-H in CCC1CC(C(F)(F)F)C(=O)O1 418.7, O-O in OO 209.5; formed C-O in CC(O)C1CC(C(F)(F)F)C(=O)O1 407.7, H-O in O 496.4; ΔH 628.2 - 904.1 = -275.9 kJ/mol

O=C(O)C(CC1CO1)c1ccco1 + Br → O=C(O)Br + c1coc(CCC2CO2)c1; broken C-C in O=C(O)C(CC1CO1)c1ccco1 317.1, Br-H in Br 364.7; formed C-Br in O=C(O)Br 287.7, C-H in c1coc(CCC2CO2)c1 357.4; ΔH 681.8 - 645.1 = 36.7 kJ/mol